Relaxed molecules: calculated positions (bohr); atoms in no particular order

17
C6H8FNO
H 4.216 1.372 -0.161
C -3.539 0.367 0.104
H -6.409 2.006 2.493
O -0.489 3.054 -1.872
H -3.597 -1.500 0.975
H 7.475 -5.914 -0.372
C 5.048 -2.432 -0.938
H -4.231 4.220 1.172
C -0.924 1.037 -0.848
C 6.329 -4.287 -0.629
H -4.799 0.361 -1.526
H 0.545 -2.270 0.545
C 3.468 -0.197 -1.271
C -4.451 2.333 1.956
H 3.478 0.407 -3.239
F -2.998 2.189 4.139
N 0.882 -0.743 -0.527

Bonds of each atom but hydrogen, with their lengths:
C2: H5 2.061, C9 2.862, H11 2.060, C14 2.851
O4: C9 2.303
C7: C10 2.275, C13 2.757
C9: C2 2.862, O4 2.303, N17 2.556
C10: H6 2.007, C7 2.275
C13: H1 2.062, C7 2.757, H15 2.059, N17 2.746
C14: C2 2.851, H3 2.056, H8 2.055, F16 2.626
F16: C14 2.626
N17: C9 2.556, H12 1.896, C13 2.746

Double bond: O4=C9
Triple bond: C7#C10

SMILES: C#CCNC(=O)CCF

Atoms in the order of the SMILES: C10, C7, C13, N17, C9, O4, C2, C14, F16


24
C8H13NO2
O -2.278 -0.763 4.184
H 3.973 -2.155 -0.898
H 1.012 1.228 5.339
O 2.786 4.821 3.281
H -1.018 2.375 -2.388
C -0.558 1.317 4.035
H -3.340 1.785 7.104
C 0.024 2.245 1.451
H -1.408 -1.284 -5.357
H -0.578 -2.785 0.152
C -0.235 -1.488 -1.412
H 1.874 -5.616 -3.357
H 2.559 -3.743 -6.049
H 3.107 0.051 -3.269
H 3.995 6.023 2.665
C 1.701 -3.739 -4.181
C 2.542 -1.677 -2.295
C -1.024 -2.727 -3.935
H -3.308 0.962 -0.400
C -1.285 1.111 -0.784
H -2.572 -4.078 -3.907
N 1.672 3.959 1.017
C -3.106 1.638 5.077
H -4.540 2.537 3.927

Bonds of each atom but hydrogen, with their lengths:
O1: C6 2.703, C23 2.692
O4: H15 1.813, N22 2.666
C6: O1 2.703, H3 2.043, C8 2.807, C23 2.771
C8: C6 2.807, C20 2.827, N22 2.417
C11: H10 2.061, C17 2.920, C18 2.919, C20 2.873
C16: H12 2.057, H13 2.056, C17 2.918, C18 2.917
C17: H2 2.056, C11 2.920, H14 2.062, C16 2.918
C18: H9 2.062, C11 2.919, C16 2.917, H21 2.055
C20: H5 2.060, C8 2.827, C11 2.873, H19 2.065
N22: O4 2.666, C8 2.417
C23: O1 2.692, C6 2.771, H7 2.046, H24 2.046

Double bond: C8=N22

SMILES: O/N=C(/CC1CCC1)[C@H]1CO1

Atoms in the order of the SMILES: O4, N22, C8, C20, C11, C17, C16, C18, C6, C23, O1


30
C10H19N
C 0.544 1.759 -3.379
H -3.596 2.223 -0.203
C 0.488 -5.583 2.188
H -1.118 -5.128 -1.660
C -0.303 4.000 -1.789
C -0.762 -1.082 1.813
C -1.892 3.168 0.481
H -1.093 0.739 -4.118
N -0.662 1.484 2.255
C 0.874 -2.844 2.632
H 0.013 -6.693 3.845
H 3.279 2.186 2.435
C 1.539 2.458 3.529
H 2.722 -8.847 0.720
H 1.668 2.391 -4.987
C -0.652 -6.515 -0.239
H -3.516 4.983 -4.113
H 3.442 -5.817 -0.759
H -1.908 -8.121 -0.157
H -2.386 7.512 -2.257
H -2.399 -1.664 0.727
H 1.284 4.470 3.873
H 2.529 -2.301 3.707
H 1.673 0.427 -2.288
H -0.706 6.547 -4.970
H 1.378 4.966 -1.066
C 2.108 -6.951 0.289
H 1.771 1.507 5.341
H -2.506 4.851 1.513
C -1.812 5.876 -3.369

Bonds of each atom but hydrogen, with their lengths:
C1: C5 2.875, H8 2.065, H15 2.061, H24 2.059
C3: C10 2.801, H11 2.050, C16 2.839, C27 2.846
C5: C1 2.875, C7 2.893, H26 2.069, C30 2.880
C6: N9 2.606, C10 2.540, H21 2.049
C7: H2 2.065, C5 2.893, N9 2.738, H29 2.067
N9: C6 2.606, C7 2.738, C13 2.723
C10: C3 2.801, C6 2.540, H23 2.047
C13: N9 2.723, H12 2.073, H22 2.057, H28 2.060
C16: C3 2.839, H4 2.040, H19 2.040, C27 2.844
C27: C3 2.846, H14 2.039, C16 2.844, H18 2.041
C30: C5 2.880, H17 2.063, H20 2.060, H25 2.058

Double bond: C6=C10

SMILES: CC(C)CN(C)/C=C/C1CC1

Atoms in the order of the SMILES: C30, C5, C1, C7, N9, C13, C6, C10, C3, C16, C27